# Conformers (computed, isolated molecules, atoms numbered as in the SMILES, hydrogens last, from a machine-learned potential, ±0.1 kcal/mol)

## CC(=O)CC[C@H](CO)C(=O)O

conformer: shape | energy above the lowest (kcal/mol)
1: C1-C2-C4-C5 -157°; C2-C4-C5-C6 79°; C4-C5-C6-C7 68°; C5-C6-C7-O8 -178°; C6-C7-O8-H22 76° | 0.00
2: C1-C2-C4-C5 -158°; C2-C4-C5-C6 61°; C4-C5-C6-C7 -178°; C5-C6-C7-O8 -53°; C6-C7-O8-H22 -65° | 0.13
3: C1-C2-C4-C5 -165°; C2-C4-C5-C6 88°; C4-C5-C6-C7 -60°; C5-C6-C7-O8 177°; C6-C7-O8-H22 70°; hydrogen bond O8-H···O10 2.17 Å | 0.56
4: C1-C2-C4-C5 94°; C2-C4-C5-C6 54°; C4-C5-C6-C7 61°; C5-C6-C7-O8 -57°; C6-C7-O8-H22 -39°; hydrogen bond O8-H···O3 1.94 Å | 1.01
5: C1-C2-C4-C5 -97°; C2-C4-C5-C6 -55°; C4-C5-C6-C7 -65°; C5-C6-C7-O8 62°; C6-C7-O8-H22 37°; hydrogen bond O8-H···O3 1.99 Å | 1.37

## CC(=O)N[C@H](C)C(=O)O

1: C1-C2-N4-C5 174°; C2-N4-C5-C6 -159°; N4-C5-C7-O8 118°; C5-C7-O9-H18 3°; hydrogen bond O9-H···O3 1.75 Å | 0.00
2: C1-C2-N4-C5 -176°; C2-N4-C5-C6 -80°; N4-C5-C7-O8 9°; C5-C7-O9-H18 -179° | 0.00
3: C1-C2-N4-C5 -169°; C2-N4-C5-C6 -170°; N4-C5-C7-O8 22°; C5-C7-O9-H18 -178° | 1.40
4: C1-C2-N4-C5 -175°; C2-N4-C5-C6 59°; N4-C5-C7-O8 -128°; C5-C7-O9-H18 -4°; hydrogen bond O9-H···O3 1.69 Å | 2.04
5: C1-C2-N4-C5 -179°; C2-N4-C5-C6 -81°; N4-C5-C7-O8 -164°; C5-C7-O9-H18 178° | 2.51